Computed geometry (isolated molecules, Å, at the energy minimum)

**CC(=O)C(C)(C)C, C6H12O**

Rotational constants (GHz): 3.219, 2.330, 1.937

19
CC(=O)C(C)(C)C C6H12O
C -0.73 1.79 1.04
C 0.35 0.75 0.93
O 1.30 0.77 1.69
C 0.22 -0.33 -0.14
C 1.54 -1.07 -0.29
C -0.87 -1.31 0.31
C -0.18 0.30 -1.48
H -0.58 2.55 0.26
H -0.67 2.27 2.01
H -1.73 1.37 0.89
H 1.44 -1.85 -1.04
H 2.33 -0.39 -0.60
H 1.84 -1.52 0.65
H -0.97 -2.10 -0.43
H -1.84 -0.82 0.41
H -0.61 -1.77 1.26
H -1.15 0.80 -1.42
H 0.56 1.04 -1.80
H -0.24 -0.47 -2.24

**O=C(N[C@@]12CCCS[C@@H]1CC2)c1nn[nH]n1, C9H13N5OS**

Rotational constants (GHz): 0.981, 0.267, 0.247

29
O=C(N[C@@]12CCCS[C@@H]1CC2)c1nn[nH]n1 C9H13N5OS
O -2.14 -0.82 1.16
C -1.84 0.23 0.61
N -0.59 0.57 0.23
C 0.54 -0.32 0.43
C 0.50 -1.49 -0.56
C 0.95 -1.12 -1.96
C 2.42 -0.75 -1.99
S 2.77 0.77 -1.06
C 1.89 0.42 0.46
C 2.35 -0.57 1.55
C 0.85 -0.80 1.86
C -2.85 1.29 0.32
N -2.56 2.43 -0.35
N -3.67 3.11 -0.42
N -4.57 2.36 0.19
N -4.13 1.22 0.67
H -0.46 1.45 -0.23
H 1.15 -2.29 -0.18
H -0.52 -1.89 -0.55
H 0.78 -1.97 -2.63
H 0.35 -0.28 -2.35
H 3.02 -1.57 -1.59
H 2.77 -0.54 -3.00
H 1.73 1.40 0.93
H 2.83 -1.45 1.13
H 2.98 -0.16 2.34
H 0.48 -0.09 2.60
H 0.52 -1.80 2.12
H -5.53 2.65 0.28

**O=C(N[C@@]12CCCS[C@H]1CC2)c1nn[nH]n1, C9H13N5OS**

Rotational constants (GHz): 0.847, 0.316, 0.290

29
O=C(N[C@@]12CCCS[C@H]1CC2)c1nn[nH]n1 C9H13N5OS
O 2.47 -0.15 0.68
C 1.36 -0.15 1.16
N 0.22 0.18 0.51
C 0.22 0.50 -0.91
C 0.43 -0.75 -1.74
C -0.75 -1.70 -1.48
C -2.14 -1.11 -1.72
S -2.56 0.35 -0.70
C -1.09 1.21 -1.26
C -0.47 2.53 -0.78
C 0.90 1.88 -1.11
C 1.12 -0.52 2.59
N -0.11 -0.56 3.16
N 0.06 -0.93 4.40
N 1.37 -1.10 4.53
N 2.08 -0.86 3.44
H -0.66 0.05 0.98
H 1.37 -1.24 -1.49
H 0.47 -0.47 -2.80
H -0.65 -2.57 -2.14
H -0.69 -2.07 -0.46
H -2.26 -0.81 -2.76
H -2.91 -1.85 -1.50
H -1.14 1.25 -2.35
H -0.59 2.69 0.29
H -0.76 3.43 -1.32
H 1.75 2.09 -0.46
H 1.18 2.03 -2.15
H 1.79 -1.39 5.39